## Enthalpies of isomers of C7H14FNOSi, computed (isolated molecules, 298.15 K, from a machine-learned potential, ±2 kJ/mol)

isomer	ΔH relative to the lowest isomer listed (kJ/mol)
C[Si](C)(C)[C@H]1C(=O)N[C@@H]1CF	0.0
C[Si](C)(C)CC(=O)/N=C/CF	21.2
C[Si](C)(C)C[C@](O)(C#N)CF	22.7